# Computed reaction enthalpies from bond strengths (isolated molecules, 298.15 K, bond dissociation enthalpies in kcal/mol, from a machine-learned potential, ±0.5 kcal/mol)

COC(C[N+](=O)[O-])OC + N -> COC(N)C[N+](=O)[O-] + CO; broken C-O in COC(C[N+](=O)[O-])OC 86.4, N-H in N 107.2; formed C-N in COC(N)C[N+](=O)[O-] 86.7, O-H in CO 104.7; ΔH 193.6 - 191.4 = 2.2 kcal/mol

COC(C[SiH3])OC + [H][H] -> COCOC + C[SiH3]; broken C-C in COC(C[SiH3])OC 86.7, H-H in [H][H] 104.1; formed C-H in COCOC 97.1, C-H in C[SiH3] 101.5; ΔH 190.8 - 198.6 = -7.8 kcal/mol